# Proton affinities (calculated, gas phase, 298.15 K, from a machine-learned potential, ±0.5 kcal/mol)

## Cc1cc(C(F)(F)F)no1

| ion formed | atom | proton affinity (kcal/mol) |
| --- | --- | --- |
| Cc1cc(C(F)(F)F)[nH+]o1 | N | 198.2 |

## Cc1cc(C2CC2)no1

| ion formed | atom | proton affinity (kcal/mol) |
| --- | --- | --- |
| Cc1cc(C2CC2)[nH+]o1 | N | 216.1 |

## Cc1cc(C2CC2)on1

| ion formed | atom | proton affinity (kcal/mol) |
| --- | --- | --- |
| Cc1cc(C2CC2)o[nH+]1 | N | 217.1 |